# Computed geometry (isolated molecules, Å, at the energy minimum)

20
C5H12BrNO
H 0.30 -2.03 -0.02
N 0.84 -0.02 0.22
C -0.10 0.51 -0.77
H -1.56 -1.11 -0.79
C -1.51 -0.05 -0.60
H 1.63 -1.51 -1.07
H -2.07 1.35 0.93
H 0.25 0.32 -1.80
H 2.54 0.80 -0.75
H 2.74 0.40 0.96
H -0.15 1.59 -0.65
C 1.18 -1.40 -0.08
H -3.15 -0.04 0.79
H -0.50 -0.26 1.65
H 1.80 1.82 0.50
C -2.11 0.26 0.77
H 1.90 -1.76 0.66
O -1.44 -0.45 1.78
C 2.04 0.80 0.23
Br -2.63 0.77 -1.97
SMILES: CN(C)C[C@H](Br)CO

19
C6H9F2NO
H -3.12 0.72 2.07
N -2.66 -0.17 1.95
H 0.37 1.30 -2.17
C 0.51 -0.43 -0.82
C -1.55 -0.09 1.10
C 0.94 1.96 -0.26
H 1.16 1.70 0.76
F 1.54 -0.90 -2.88
C -0.36 -0.63 1.38
H 1.00 3.00 -0.54
H -0.45 -0.84 -1.16
C 0.60 1.03 -1.15
C 1.60 -1.20 -1.55
H 2.60 -0.96 -1.18
H -1.74 0.40 0.16
H -2.43 -0.55 2.86
F 1.39 -2.53 -1.43
H -0.14 -1.09 2.33
O 0.72 -0.73 0.54
SMILES: C=C[C@H](O/C=C/N)C(F)F

22
C6H11FO2S2
S 0.89 -0.71 2.64
C -2.15 -0.03 -1.56
S -0.52 0.56 -1.88
C 0.50 -1.22 -0.06
O 0.05 -0.27 -2.90
O -0.59 1.98 -2.07
H 0.43 1.59 2.82
H 1.39 0.65 -0.67
C 1.45 -1.47 1.09
H -2.70 0.16 -2.48
H -1.12 0.78 1.07
C 0.40 0.27 -0.37
F 1.53 -2.82 1.32
H 1.80 1.33 1.75
H 2.46 -1.11 0.86
H -0.18 2.15 0.48
H -2.60 0.54 -0.74
H 0.87 -1.75 -0.94
C -0.12 1.11 0.79
H -2.13 -1.09 -1.35
H -0.47 -1.63 0.21
C 0.80 0.98 2.00
SMILES: CS(=O)(=O)[C@H]1CCS[C@@H](F)C1

41
C13H19N5O2SSi
C -0.45 -2.55 2.70
C 2.25 2.15 -0.95
O -1.46 -0.61 0.84
C 2.11 1.22 -2.05
N -0.48 -0.93 -3.31
H -1.71 0.02 2.79
C 3.45 3.50 0.36
H 0.24 0.55 -1.40
H -0.47 -2.49 -1.31
C -2.15 0.17 1.80
C -2.07 1.64 1.41
Si -1.20 -2.23 1.03
H 4.32 4.02 0.70
N 0.55 -1.66 -5.15
H -0.63 2.30 -0.75
H 0.90 -2.17 -0.25
C -0.04 -2.71 -0.33
S 1.73 -0.66 -4.48
H -1.14 -2.34 3.52
H -3.28 -2.97 -0.08
H -0.15 -3.60 2.79
H -3.20 -0.14 1.85
H -2.67 -4.22 1.00
H 0.18 -3.78 -0.29
N 3.49 2.69 -0.73
H -2.57 1.78 0.45
C -0.65 2.07 1.32
C -0.04 2.33 0.16
H 0.45 -1.94 2.85
H 4.28 2.49 -1.32
N -0.51 -1.69 -4.44
C 1.39 2.64 0.03
C 2.16 3.49 0.86
H -0.07 2.08 2.23
H -2.61 2.22 2.16
H -3.53 -2.83 1.66
C 0.67 -0.31 -3.20
O 3.00 1.05 -2.88
C -2.82 -3.15 0.89
N 0.93 0.52 -2.14
H 1.80 4.05 1.70
SMILES: C[Si](C)(C)OCC/C=C/c1cc[nH]c1C(=O)Nc1nnns1

41
C13H19N5O2SSi
H 3.85 -1.49 -1.92
C -1.33 -0.58 3.75
H -3.40 -0.06 1.27
H 0.72 -1.61 -3.70
C -1.56 -0.06 2.45
H -0.36 -2.23 1.56
N -1.09 3.13 -3.13
C -0.17 -2.31 -0.57
H -0.09 0.27 5.40
S -0.51 4.18 -0.98
H 3.25 -1.88 -0.31
H 0.19 0.07 -3.53
N -1.24 2.12 -2.24
H -1.24 -3.56 0.79
H 1.84 -0.30 -4.06
C 2.16 1.10 -1.10
H 1.52 1.89 -1.51
C -0.98 -2.50 0.70
N -0.73 4.26 -2.65
H 0.36 2.13 3.75
C -0.67 2.11 1.31
H 2.72 -2.82 -1.71
C -0.97 2.54 -1.02
C 1.03 -0.61 -3.39
H -2.99 -1.98 -0.05
N -1.04 1.70 0.05
Si 1.59 -0.59 -1.62
C -0.49 0.30 4.40
O 0.32 -0.98 -0.62
H -1.15 0.71 -0.15
C 2.97 -1.82 -1.36
H -0.79 -2.52 -1.45
C -2.47 -0.60 1.42
H 0.66 -3.02 -0.57
O -0.24 3.24 1.52
N -0.21 1.32 3.56
H -1.75 -1.48 4.15
H 3.17 1.28 -1.47
C -2.23 -1.69 0.68
C -0.84 1.12 2.36
H 2.18 1.20 -0.02
SMILES: C[Si](C)(C)OCC/C=C\c1cc[nH]c1C(=O)Nc1nnns1

17
C4H7F3O3
O 1.58 -0.43 -0.29
H -0.43 1.47 -1.60
O -0.18 0.71 0.74
C -0.64 -1.01 -0.80
H -1.62 -0.55 -0.96
H -0.31 -1.44 -1.74
C 0.33 0.10 -0.49
O 0.43 1.06 -1.48
H 0.25 -2.54 0.44
H -1.43 -2.85 -0.01
H -1.06 -1.65 1.23
F -0.01 2.07 2.41
H 2.21 0.29 -0.28
F 1.61 2.04 0.99
F -0.28 2.91 0.45
C 0.28 1.90 1.13
C -0.73 -2.08 0.28
SMILES: CCC(O)(O)OC(F)(F)F